Computed positions (Å), displacements from the relaxed shape (Å), forces (meV/Å, ±9) and work on the way back, half of force times distance (meV), distorted molecules. Atoms in the order of the SMILES, hydrogens last

## O[C@@H]1N[C@H]1c1ccc(Cl)cc1

atom x y z dx dy dz Fx Fy Fz work
O1 -0.925 0.043 -3.334 0.023 0.047 0.102 -2096 667 -7706 401
C2 -0.531 -0.544 -2.319 -0.082 0.003 -0.061 4484 -2036 10438 505
N3 -1.306 -1.437 -1.395 -0.001 -0.033 0.059 -2043 1094 -2222 83
C4 -1.056 0.019 -0.961 -0.034 0.035 0.049 648 -2177 -544 62
C5 -0.163 0.112 0.292 0.055 -0.042 0.068 -2645 1921 -2014 182
C6 -0.144 1.478 0.822 -0.046 0.062 0.018 765 -6076 -1597 220
C7 0.667 1.423 1.870 -0.011 -0.185 -0.069 -1866 13664 1030 1289
C8 1.291 0.518 2.460 -0.048 -0.004 -0.036 4239 -6246 6014 197
Cl9 2.290 0.794 4.018 -0.020 0.043 0.106 -951 115 -1698 78
C10 1.155 -0.808 2.159 -0.074 -0.063 0.219 -9650 8881 -8581 862
C11 0.459 -1.009 0.858 0.012 -0.085 0.053 234 3769 3066 78
H12 -0.753 -0.631 -4.050 0.001 -0.020 0.104 -621 1590 254 3
H13 0.582 -0.825 -2.185 -0.010 0.018 0.100 -1584 422 -740 25
H14 -2.265 -1.462 -1.880 -0.038 -0.036 -0.002 1414 -66 1296 27
H15 -1.948 0.681 -1.054 -0.139 -0.032 0.112 987 -426 220 49
H16 -0.572 2.298 0.345 0.045 0.039 -0.021 -610 1093 -388 -12
H17 0.814 2.627 2.346 0.042 0.042 -0.044 -117 -3508 -958 55
H18 1.751 -1.391 2.387 0.007 0.187 -0.008 9414 -10318 4840 951
H19 0.247 -1.879 0.361 -0.088 0.027 -0.008 -5 -2363 -708 29

Sum of the work: 5086 meV. Energy above the relaxed shape: 5141 meV

## C=C(CO/C=C\OC(C)=O)NC(C)=O

atom x y z dx dy dz Fx Fy Fz work
C1 -2.011 -2.785 0.004 -0.072 -0.042 -0.189 5335 382 -40 196
C2 -1.288 -1.567 -0.423 0.072 0.034 -0.229 -5565 -4122 5476 897
C3 -2.388 -0.494 -0.236 -0.223 -0.130 0.194 17460 4843 -4263 2675
O4 -1.661 0.808 0.369 -0.055 0.111 0.016 -417 -6590 1683 341
C5 -1.994 1.963 0.040 -0.067 0.027 0.122 727 5693 -3180 141
C6 -1.079 3.041 0.027 0.064 0.054 -0.111 -4474 -1374 1102 241
O7 -0.073 2.760 0.946 -0.126 -0.155 0.107 700 1628 -796 213
C8 0.915 2.192 0.347 -0.108 0.099 -0.028 6336 -5372 -793 597
C9 2.326 2.171 1.460 0.147 0.107 0.134 -3113 -1447 -3350 531
O10 1.025 1.444 -0.695 0.077 -0.030 -0.041 -1587 3559 3270 182
N11 0.138 -1.395 -0.300 0.141 0.009 0.175 -8004 7422 -1951 702
C12 0.935 -2.314 -0.459 -0.052 0.035 -0.011 7835 -6772 737 326
C13 2.471 -1.691 -0.659 0.100 0.120 0.072 -3936 -735 -3418 364
O14 0.755 -3.528 -0.226 -0.034 -0.002 -0.010 348 1689 -817 4
H15 -3.075 -2.773 0.364 -0.073 -0.037 -0.014 1338 25 -800 44
H16 -1.167 -3.650 0.230 0.214 0.005 -0.084 -2963 1688 -845 277
H17 -3.260 -0.510 -0.426 -0.055 0.022 -0.276 -11912 -761 -561 -397
H18 -2.203 -0.158 -1.610 -0.092 -0.076 -0.124 -602 51 2750 145
H19 -2.827 2.097 -0.591 0.039 0.034 0.015 -1371 149 -475 28
H20 -1.451 4.101 -0.089 -0.024 0.115 0.059 861 -1395 229 84
H21 2.398 3.262 1.513 -0.039 0.190 -0.125 702 -667 1212 153
H22 3.115 1.565 0.943 0.092 -0.013 0.091 -539 1317 154 26
H23 1.915 1.438 2.189 0.031 -0.066 -0.024 293 1569 424 52
H24 0.416 -0.548 -0.815 0.133 -0.101 -0.191 -141 50 997 107
H25 2.875 -1.988 0.256 -0.105 -0.031 0.097 1299 274 1212 14
H26 2.350 -0.584 -1.016 -0.022 0.176 -0.011 869 -2072 1160 198
H27 2.764 -2.375 -1.504 -0.044 0.028 0.027 520 969 887 -14

Sum of the work: 8127 meV. Energy above the relaxed shape: 9599 meV

## CN(C)COC(=S)Cc1ccc(N)cc1

atom x y z dx dy dz Fx Fy Fz work
C1 -1.826 0.565 -3.363 0.040 -0.164 -0.072 -3556 2783 6763 543
N2 -1.136 -0.457 -2.777 -0.001 0.010 0.134 -1765 -392 -6530 439
C3 0.176 -0.202 -2.774 -0.109 0.010 -0.038 5990 -1930 3205 397
C4 -1.799 -1.230 -1.918 -0.085 -0.061 -0.080 2689 6110 1526 362
O5 -1.645 -0.392 -0.789 0.006 -0.040 -0.171 -1681 1119 7355 656
C6 -1.966 -0.930 0.594 0.026 -0.027 0.059 477 742 -5265 159
S7 -2.629 -2.361 0.723 -0.026 0.046 -0.007 -553 -1370 380 26
C8 -1.632 0.011 1.622 0.059 -0.034 -0.048 -2000 2991 1809 153
C9 -0.210 0.237 1.856 -0.011 0.039 0.025 917 -3276 1836 46
C10 0.493 1.307 1.393 0.006 0.047 0.145 -3545 2719 -3254 183
C11 1.813 1.466 1.384 -0.055 0.096 0.029 5829 -3235 1885 288
C12 2.618 0.359 2.093 0.018 -0.048 0.043 -3637 2803 -2789 160
N13 4.071 0.397 2.034 0.075 -0.082 -0.075 -2124 2278 144 178
C14 1.754 -0.719 2.603 -0.164 -0.057 -0.031 7417 2425 -27 677
C15 0.474 -0.887 2.580 -0.065 -0.125 0.058 -2649 6348 -3918 424
H16 -2.891 0.388 -3.406 0.028 -0.097 0.017 -223 -103 -70 -1
H17 -1.550 1.108 -4.121 -0.073 0.009 0.117 2347 1591 -4820 360
H18 -1.693 1.552 -2.513 0.090 0.023 0.032 -855 -1851 -1710 87
H19 0.721 -1.180 -2.431 -0.068 -0.042 0.036 -621 1420 -808 23
H20 0.625 0.068 -3.746 -0.075 -0.080 -0.070 -485 160 514 6
H21 0.527 0.482 -1.894 0.041 -0.049 0.062 -614 -246 -1622 57
H22 -2.717 -1.451 -2.028 0.046 -0.063 -0.002 -6420 -1607 -1629 95
H23 -1.211 -1.875 -1.612 -0.037 0.215 0.017 4800 -7772 1685 910
H24 -2.156 1.007 1.394 -0.016 -0.004 -0.042 660 -1295 102 5
H25 -2.049 -0.321 2.596 0.095 0.028 0.021 -112 -32 -779 14
H26 -0.059 2.124 0.689 0.005 0.110 -0.013 785 -2064 1937 124
H27 2.367 2.186 0.759 -0.015 -0.018 -0.137 -550 -117 675 41
H28 4.330 -0.098 2.877 -0.069 -0.099 -0.021 1040 540 102 64
H29 4.340 1.485 1.977 -0.023 0.073 -0.048 -440 -3582 714 143
H30 2.391 -1.336 3.126 -0.082 0.084 -0.046 947 -2203 1199 159
H31 0.037 -1.700 2.949 0.011 -0.098 -0.024 -2065 -2952 1391 -117

Sum of the work: 6662 meV. Energy above the relaxed shape: 6909 meV

## O=S(=O)(O)OC[C@@H]1CO1

atom x y z dx dy dz Fx Fy Fz work
O1 -1.206 2.234 -0.287 0.000 0.000 0.000 -1 -8 -1 0
S2 -1.650 1.105 0.450 0.000 0.000 0.000 -31 6 27 0
O3 -2.999 0.925 0.807 0.000 0.000 0.000 16 4 -13 0
O4 -0.815 0.962 1.755 0.000 0.000 0.000 16 -9 -7 0
O5 -1.228 -0.204 -0.353 0.000 0.000 0.000 22 -3 -13 0
C6 -0.129 -0.124 -1.268 0.000 0.000 0.000 9 -22 26 0
C7 1.171 -0.500 -0.618 0.000 0.000 0.000 72 12 11 0
C8 1.238 -1.324 0.584 0.000 0.000 0.000 3256 1095 -1641 0
O9 1.459 0.106 0.652 0.000 0.000 0.000 7 44 -24 0
H10 0.129 0.839 1.495 0.000 0.000 0.000 -10 8 3 0
H11 -0.354 -0.834 -2.061 0.000 0.000 0.000 -6 -8 -14 0
H12 -0.073 0.878 -1.686 0.000 0.000 0.000 -6 20 -7 0
H13 2.019 -0.502 -1.293 0.000 0.000 0.000 -23 2 12 0
H14 2.122 -1.912 0.780 0.000 0.000 0.000 35 19 -38 0
H15 0.389 -1.622 1.006 0.074 0.027 -0.037 -3357 -1163 1678 171

Sum of the work: 171 meV. Energy above the relaxed shape: 157 meV